**Reaction thermochemistry, calculated (isolated molecules, 298.15 K, machine-learned potential, ±3 kJ/mol)**

| reaction | type | ΔH (kJ/mol) |
| --- | --- | --- |
| CC(C)c1cccc(CCC(=O)O)c1 + water, O ⇌ CC(C)c1cccc(CCC=O)c1 + hydrogen peroxide, OO | reverse of the oxidation of the C(=O)-H group with hydrogen peroxide | 372.3 |
| CC(C)c1cc(Cl)cc(CCC=O)c1 + hydrogen chloride, Cl ⇌ CC(C)c1cccc(CCC=O)c1 + chlorine, ClCl | reverse of the chlorination of the aromatic ring | 124.8 |